**Geometry of CN(C)N1C=CC=CC1, C7H12N2 (calculated, gas phase, Å, at the energy minimum)**

21
CN(C)N1C=CC=CC1 C7H12N2
H 1.389 -1.187 -1.451
C 0.511 -0.407 2.208
C 1.175 -1.023 -0.406
H -0.873 0.954 1.278
N 0.339 0.045 -0.148
H -1.953 0.382 -2.504
H 2.150 -1.614 2.755
H 0.319 -0.031 3.202
N -0.284 0.589 -1.294
H 0.689 2.409 -1.061
C 1.502 -1.276 1.958
H -0.961 2.407 -0.395
C -0.425 -0.021 1.093
C -1.608 0.029 -1.534
H -1.244 -0.757 1.017
C -0.321 2.038 -1.208
H -1.539 -1.057 -1.562
H -2.347 0.321 -0.778
H 2.450 -2.507 0.379
C 1.747 -1.720 0.599
H -0.713 2.427 -2.147

Rotational constants (GHz): 3.409, 1.175, 1.063